**Proton affinities (calculated, gas phase, 298.15 K, ±0.02 eV)**

NCCNC(=O)Cc1ccccc1:

| ion formed | atom | proton affinity (eV) |
| --- | --- | --- |
| [NH3+]CCNC(=O)Cc1ccccc1 | N | 10.183 |
| NCCNC(=[OH+])Cc1ccccc1 | O | 9.770 |

NCCNC(=O)Cc1ccco1:

| ion formed | atom | proton affinity (eV) |
| --- | --- | --- |
| [NH3+]CCNC(=O)Cc1ccco1 | N | 10.139 |

NCNC(=O)CC(=O)O:

| ion formed | atom | proton affinity (eV) |
| --- | --- | --- |
| [NH3+]CNC(=O)CC(=O)O | N | 9.620 |
| NCNC(=[OH+])CC(=O)O | O | 9.407 |

NCNC(=O)CCO:

| ion formed | atom | proton affinity (eV) |
| --- | --- | --- |
| NCNC(=[OH+])CCO | O | 9.716 |
| [NH3+]CNC(=O)CCO | N | 9.710 |